Computed positions (Å), a relaxed molecule. Atoms in no particular order

Cl1: at (-1.504, 3.177, 1.696)
O2: at (2.151, -3.211, 0.219)
H3: at (1.746, -1.960, -1.933)
N4: at (-1.469, 0.976, -0.480)
C5: at (1.253, -2.196, 0.133)
H6: at (-0.057, 2.104, -1.497)
C7: at (-0.539, -0.083, -0.261)
C8: at (-0.415, -0.680, 0.984)
C9: at (2.268, -3.854, 1.473)
H10: at (-2.049, 1.084, 0.346)
H11: at (0.542, 2.420, 0.835)
H12: at (3.014, -4.629, 1.344)
C13: at (-0.278, 2.993, 0.410)
H14: at (0.047, 3.989, 0.131)
H15: at (-1.008, -0.317, 1.814)
H16: at (2.596, -3.156, 2.245)
H17: at (0.533, -2.191, 2.167)
C18: at (-0.871, 2.272, -0.788)
O19: at (-2.894, 2.497, -2.073)
O20: at (-1.724, 4.346, -1.645)
C21: at (0.244, -0.554, -1.318)
H22: at (0.139, -0.116, -2.302)
C23: at (0.467, -1.744, 1.186)
H24: at (-2.776, 1.568, -1.804)
C25: at (1.138, -1.589, -1.121)
H26: at (1.320, -4.306, 1.772)
C27: at (-1.875, 3.163, -1.528)

Bonds of each atom but hydrogen, with their lengths:
Cl1: C13 1.786
O2: C5 1.358, C9 1.414
N4: C7 1.426, H10 1.015, C18 1.460
C5: O2 1.358, C23 1.390, C25 1.398
C7: N4 1.426, C8 1.386, C21 1.397
C8: C7 1.386, H15 1.083, C23 1.397
C9: O2 1.414, H12 1.083, H16 1.091, H26 1.092
C13: Cl1 1.786, H11 1.087, H14 1.084, C18 1.519
C18: N4 1.460, H6 1.092, C13 1.519, C27 1.533
O19: H24 0.974, C27 1.334
O20: C27 1.198
C21: C7 1.397, H22 1.082, C25 1.382
C23: C5 1.390, C8 1.397, H17 1.080
C25: H3 1.080, C5 1.398, C21 1.382
C27: C18 1.533, O19 1.334, O20 1.198

Double bond: O20=C27
Aromatic bonds: C5:C23, C5:C25, C7:C8, C7:C21, C8:C23, C21:C25

SMILES: COc1ccc(N[C@H](CCl)C(=O)O)cc1

Atoms in the order of the SMILES: C9, O2, C5, C25, C21, C7, N4, C18, C13, Cl1, C27, O20, O19, C8, C23